## Bond dissociation enthalpy by substituent, calculated (gas phase, 298.15 K, from a machine-learned potential, ±0.02 eV)

| substituent | molecule | product | bond dissociation enthalpy (eV) |
| --- | --- | --- | --- |
| fluoro | CC(=O)C(C)CF | C[C](CF)C(C)=O + [H] | 3.888 |
| hydroxy | CC(=O)C(C)CO | C[C](CO)C(C)=O + [H] | 3.915 |
| vinyl | C=CCC(C)C(C)=O | C=CC[C](C)C(C)=O + [H] | 3.835 |
| carboxy | CC(=O)C(C)CC(=O)O | C[C](CC(=O)O)C(C)=O + [H] | 3.931 |
| hydroxymethyl | CC(=O)C(C)CCO | C[C](CCO)C(C)=O + [H] | 3.823 |
| ethynyl | C#CCC(C)C(C)=O | C#CC[C](C)C(C)=O + [H] | 3.884 |
| acetamido | CC(=O)NCC(C)C(C)=O | C[C](CNC(C)=O)C(C)=O + [H] | 3.890 |
| benzyl | CC(=O)C(C)CCc1ccccc1 | C[C](CCc1ccccc1)C(C)=O + [H] | 3.827 |
| methoxy | COCC(C)C(C)=O | COC[C](C)C(C)=O + [H] | 3.911 |
| cyclopropyl | CC(=O)C(C)CC1CC1 | C[C](CC1CC1)C(C)=O + [H] | 3.871 |
| methylthio | CSCC(C)C(C)=O | CSC[C](C)C(C)=O + [H] | 3.762 |
| phenyl | CC(=O)C(C)Cc1ccccc1 | C[C](Cc1ccccc1)C(C)=O + [H] | 3.850 |

| substituent | molecule | product | bond dissociation enthalpy (eV) |
| --- | --- | --- | --- |
| H | CNC(=O)C(N)CCO | CN[C]=O + N[CH]CCO | 3.653 |
| dihydroxyboryl | NC(CCO)C(=O)NCB(O)O | N[CH]CCO + O=[C]NCB(O)O | 3.721 |
| phenyl | NC(CCO)C(=O)NCc1ccccc1 | N[CH]CCO + O=[C]NCc1ccccc1 | 3.708 |
| phenoxy | NC(CCO)C(=O)NCOc1ccccc1 | N[CH]CCO + O=[C]NCOc1ccccc1 | 3.666 |
| hydroxy | NC(CCO)C(=O)NCO | N[CH]CCO + O=[C]NCO | 3.670 |
| mercapto | NC(CCO)C(=O)NCS | N[CH]CCO + O=[C]NCS | 3.724 |